Bond strengths, computed (gas phase, 298.15 K, some bonds left out, ±2 kJ/mol)

**O=S(=O)(O)OC=CCC(F)(F)F**

bond: radicals formed; bond dissociation enthalpy (kJ/mol)
C-F: O=S(=O)(O)OC=CC[C](F)F + [F]; 535
C-H: O=S(=O)(O)OC=[C]CC(F)(F)F + [H]; 476
C-H: O=S(=O)(O)O[C]=CCC(F)(F)F + [H]; 474
O-H: [O]S(=O)(=O)OC=CCC(F)(F)F + [H]; 464
C-C: [CH]=COS(=O)(=O)O + [CH2]C(F)(F)F; 449
C-O: [O]S(=O)(=O)O + [CH]=CCC(F)(F)F; 424
O-S: O=[S](=O)OC=CCC(F)(F)F + [OH]; 390
C-H: O=S(=O)(O)OC=C[CH]C(F)(F)F + [H]; 381
C-C: [CH2]C=COS(=O)(=O)O + F[C](F)F; 360
O-S: O=[S](=O)O + [O]C=CCC(F)(F)F; 244

**CS(=O)(=O)CC(=O)C(O)CCl**

O-H: CS(=O)(=O)CC(=O)C([O])CCl + [H]; 461
C-H: [CH2]S(=O)(=O)CC(=O)C(O)CCl + [H]; 439
C-H: CS(=O)(=O)[CH]C(=O)C(O)CCl + [H]; 423
C-H: CS(=O)(=O)CC(=O)C(O)[CH]Cl + [H]; 416
C-O: CS(=O)(=O)CC(=O)[CH]CCl + [OH]; 376
C-C: [CH2]S(C)(=O)=O + O=[C]C(O)CCl; 372
C-Cl: [CH2]C(O)C(=O)CS(C)(=O)=O + [Cl]; 353
C-C: CS(=O)(=O)C[C]=O + O[CH]CCl; 347
C-H: CS(=O)(=O)CC(=O)[C](O)CCl + [H]; 342
C-S: [CH3] + O=C(C[S](=O)=O)C(O)CCl; 315
C-C: CS(=O)(=O)CC(=O)[CH]O + [CH2]Cl; 293
C-S: C[S](=O)=O + [CH2]C(=O)C(O)CCl; 274

**C=NCOC**

C-H: [CH]=NCOC + [H]; 409
C-H: [CH2]OCN=C + [H]; 404
C-O: C=NC[O] + [CH3]; 345
C-H: C=N[CH]OC + [H]; 335
C-O: [CH2]N=C + C[O]; 317
C-N: C=[N] + [CH2]OC; 303

**C=C(Nc1cnc2c(c1)CC(CCO)C2)[N+](=O)[O-]**

C-H: [CH]=C(Nc1cnc2c(c1)CC(CCO)C2)[N+](=O)[O-] + [H]; 474
C-H: C=C(Nc1[c]c2c(nc1)CC(CCO)C2)[N+](=O)[O-] + [H]; 461
C-H: C=C(Nc1[c]nc2c(c1)CC(CCO)C2)[N+](=O)[O-] + [H]; 441
O-H: C=C(Nc1cnc2c(c1)CC(CC[O])C2)[N+](=O)[O-] + [H]; 440
C-H: C=C(Nc1cnc2c(c1)CC([CH]CO)C2)[N+](=O)[O-] + [H]; 418
C-H: C=C(Nc1cnc2c(c1)C[C](CCO)C2)[N+](=O)[O-] + [H]; 401
C-H: C=C(Nc1cnc2c(c1)CC(C[CH]O)C2)[N+](=O)[O-] + [H]; 397
C-O: [CH2]CC1Cc2cc(NC(=C)[N+](=O)[O-])cnc2C1 + [OH]; 396
C-N: C=[C][N+](=O)[O-] + [NH]c1cnc2c(c1)CC(CCO)C2; 389
C-H: C=C(Nc1cnc2c(c1)CC(CCO)[CH]2)[N+](=O)[O-] + [H]; 366
N-H: C=C([N]c1cnc2c(c1)CC(CCO)C2)[N+](=O)[O-] + [H]; 365
C-C: C=C(Nc1cnc2c(c1)C[CH]C2)[N+](=O)[O-] + [CH2]CO; 365
C-H: C=C(Nc1cnc2c(c1)[CH]C(CCO)C2)[N+](=O)[O-] + [H]; 365
C-C: [CH2]C1Cc2cc(NC(=C)[N+](=O)[O-])cnc2C1 + [CH2]O; 364
C-N: C=C([NH])[N+](=O)[O-] + OCCC1Cc2c[c]cnc2C1; 357